Enthalpies of homolysis (calculated, isolated molecules, 298.15 K, ±0.02 eV)

N#CC1CCC(C=O)C1:

bond	radicals formed	enthalpy of homolysis (eV)
C-C	[C]#N + O=CC1C[CH]CC1	5.116
C-C	N#CC1C[CH]CC1 + formyl radical ([CH]=O)	3.488
C-H	N#C[C]1CCC(C=O)C1 + hydrogen atom ([H])	3.864
C-H	N#CC1[CH]CC(C=O)C1 + hydrogen atom ([H])	4.259
C-H	N#CC1C[CH]C(C=O)C1 + hydrogen atom ([H])	4.201
C-H	N#CC1CC[C](C=O)C1 + hydrogen atom ([H])	3.778
C-H	N#CC1CCC([C]=O)C1 + hydrogen atom ([H])	3.909
C-H	N#CC1[CH]C(C=O)CC1 + hydrogen atom ([H])	4.271

c1ccc(-c2ccnc(-c3ccccc3)c2)cc1:

bond	radicals formed	enthalpy of homolysis (eV)
C-C	phenyl radical ([c]1ccccc1) + [c]1ccnc(-c2ccccc2)c1	5.109
C-C	[c]1cc(-c2ccccc2)ccn1 + phenyl radical ([c]1ccccc1)	4.960
C-H	[c]1ccc(-c2ccnc(-c3ccccc3)c2)cc1 + hydrogen atom ([H])	4.900
C-H	[c]1cccc(-c2ccnc(-c3ccccc3)c2)c1 + hydrogen atom ([H])	4.887
C-H	[c]1ccccc1-c1ccnc(-c2ccccc2)c1 + hydrogen atom ([H])	4.881
C-H	[c]1cnc(-c2ccccc2)cc1-c1ccccc1 + hydrogen atom ([H])	4.924
C-H	[c]1cc(-c2ccccc2)cc(-c2ccccc2)n1 + hydrogen atom ([H])	4.640
C-H	[c]1ccccc1-c1cc(-c2ccccc2)ccn1 + hydrogen atom ([H])	4.825
C-H	[c]1cccc(-c2cc(-c3ccccc3)ccn2)c1 + hydrogen atom ([H])	4.878
C-H	[c]1ccc(-c2cc(-c3ccccc3)ccn2)cc1 + hydrogen atom ([H])	4.892
C-H	[c]1c(-c2ccccc2)ccnc1-c1ccccc1 + hydrogen atom ([H])	4.836